## Geometry (computed, isolated molecules, Å, at the energy minimum)

42
C14H19N3O3S3
H 1.276 -3.168 -2.548
C 2.158 -2.816 -2.005
C -1.977 2.878 0.101
S -0.716 -1.338 -1.544
H -1.604 0.830 -2.203
C 2.015 -0.769 -3.127
O -1.699 -0.215 3.799
C -2.003 1.457 1.872
H 0.355 1.625 -1.575
C 0.844 -0.212 0.510
N 0.489 0.949 -2.315
H -2.039 3.004 -0.974
H 0.363 -2.922 2.634
C -1.832 2.483 2.792
C 0.233 -1.003 1.673
H -1.605 4.612 2.977
C -1.811 3.982 0.930
H 0.290 0.720 0.397
S 0.904 -3.402 0.384
C 0.929 -0.938 -0.838
H 1.870 0.048 0.796
H -0.881 -0.051 -3.565
H 2.598 -0.109 -3.765
N -2.070 1.626 0.553
C 1.525 0.006 -1.908
H -1.778 2.256 3.846
N -1.220 -1.148 1.566
H -1.575 -1.282 0.622
C 0.897 -2.365 1.866
C 1.764 -2.208 -0.672
S -2.195 -0.223 2.459
H -1.742 4.972 0.505
H 0.414 -0.441 2.592
O 2.857 -1.847 -2.767
H 1.929 -2.223 2.192
O -3.529 -0.616 2.155
C -1.736 3.779 2.301
C -0.757 0.228 -2.521
H 2.692 -1.929 -0.161
H 1.160 -1.142 -3.701
H 2.364 0.559 -1.480
H 2.841 -3.648 -1.853
SMILES: O=S(=O)(N[C@H]1CS[C@H]2COC[C@H]3NCS[C@]32C1)c1ccccn1